A molecule relaxed and distorted, calculated positions (Å). Atoms in the order of the SMILES, hydrogens last

N#CC[C@@H]1C(=O)OC[C@H]1c1ccc(F)cc1:

Relaxed:
26
positions
N 2.591 -1.203 2.657
C 2.387 -0.268 2.008
C 2.070 0.882 1.161
C 0.571 1.155 1.111
C 0.033 1.716 2.417
O 0.602 2.430 3.189
O -1.238 1.293 2.594
C -1.644 0.460 1.494
C -0.346 -0.039 0.856
C -0.456 -0.478 -0.576
C -0.027 -1.750 -0.951
C -0.096 -2.172 -2.275
C -0.603 -1.300 -3.218
F -0.675 -1.695 -4.498
C -1.038 -0.028 -2.888
C -0.959 0.375 -1.562
H 2.583 1.759 1.554
H 2.449 0.679 0.159
H 0.395 1.922 0.351
H -2.260 -0.339 1.895
H -2.234 1.061 0.801
H 0.019 -0.878 1.454
H 0.370 -2.420 -0.200
H 0.234 -3.156 -2.573
H -1.427 0.622 -3.657
H -1.297 1.370 -1.301

2.215 eV higher:
26
positions
N 2.591 -1.203 2.657
C 2.387 -0.268 2.008
C 2.070 0.882 1.161
C 0.571 1.155 1.111
C 0.033 1.716 2.417
O 0.602 2.430 3.189
O -1.238 1.293 2.594
C -1.644 0.460 1.494
C -0.456 0.213 0.677
C -0.456 -0.478 -0.576
C -0.027 -1.750 -0.951
C -0.096 -2.172 -2.275
C -0.603 -1.300 -3.218
F -0.675 -1.695 -4.498
C -1.038 -0.028 -2.888
C -0.959 0.375 -1.562
H 2.583 1.759 1.554
H 2.449 0.679 0.159
H 0.395 1.922 0.351
H -2.260 -0.339 1.895
H -2.234 1.061 0.801
H 0.019 -0.878 1.454
H 0.370 -2.420 -0.200
H 0.234 -3.156 -2.573
H -1.427 0.622 -3.657
H -1.297 1.370 -1.301